Calculated bond dissociation enthalpies (gas phase, 298.15 K, some bonds left out, ±0.6 kcal/mol)

c1cc(CSc2ccc3cnnnc3c2)cnn1:

bond: radicals formed, bond dissociation enthalpy (kcal/mol)
C-C: [c]1ccnnc1 + [CH2]Sc1ccc2cnnnc2c1, 94.2
C-S: [CH2]c1ccnnc1 + [S]c1ccc2cnnnc2c1, 57.7
C-S: [S]Cc1ccnnc1 + [c]1ccc2cnnnc2c1, 88.3
C-H: [c]1cc(CSc2ccc3cnnnc3c2)cnn1 + [H], 108.9
C-H: [c]1cnncc1CSc1ccc2cnnnc2c1 + [H], 111.9
C-H: [CH](Sc1ccc2cnnnc2c1)c1ccnnc1 + [H], 83.7
C-H: [c]1cc2cnnnc2cc1SCc1ccnnc1 + [H], 113.1
C-H: [c]1cc(SCc2ccnnc2)cc2nnncc12 + [H], 113.9
C-H: [c]1c(SCc2ccnnc2)ccc2cnnnc12 + [H], 113.2
C-H: [c]1nnccc1CSc1ccc2cnnnc2c1 + [H], 108.5

c1cc(Cc2nc[nH]n2)c2c[nH]nc2c1:

C-C: [c]1cccc2n[nH]cc12 + [CH2]c1nc[nH]n1, 95.6
C-C: [CH2]c1cccc2n[nH]cc12 + [c]1nc[nH]n1, 97.4
C-H: [c]1cc(Cc2nc[nH]n2)c2c[nH]nc2c1 + [H], 112.5
C-H: [c]1ccc2n[nH]cc2c1Cc1nc[nH]n1 + [H], 113.3
C-H: [CH](c1nc[nH]n1)c1cccc2n[nH]cc12 + [H], 81.5
C-H: [c]1nc(Cc2cccc3n[nH]cc23)n[nH]1 + [H], 118.2
N-H: C1=NC(Cc2cccc3n[nH]cc23)=N[N]1 + [H], 105.9
C-H: [c]1[nH]nc2cccc(Cc3nc[nH]n3)c12 + [H], 120.7
N-H: C1=c2c(Cc3nc[nH]n3)cccc2=N[N]1 + [H], 94.5
C-H: [c]1ccc(Cc2nc[nH]n2)c2c[nH]nc12 + [H], 114.4

c1cc(Cc2nccc3c2CCN3)cnn1:

C-C: [c]1ccnnc1 + [CH2]c1nccc2c1CCN2, 93.0
C-C: [CH2]c1ccnnc1 + [c]1nccc2c1CCN2, 89.7
C-H: [c]1cc(Cc2nccc3c2CCN3)cnn1 + [H], 108.8
C-H: [c]1cnncc1Cc1nccc2c1CCN2 + [H], 111.5
C-H: [CH](c1ccnnc1)c1nccc2c1CCN2 + [H], 83.5
C-H: [c]1cc2c(c(Cc3ccnnc3)n1)CCN2 + [H], 107.3
C-H: [c]1cnc(Cc2ccnnc2)c2c1NCC2 + [H], 114.4
C-H: [CH]1CNc2ccnc(Cc3ccnnc3)c21 + [H], 85.6
C-H: [CH]1Cc2c(ccnc2Cc2ccnnc2)N1 + [H], 90.9
N-H: c1cc(Cc2nccc3c2CC[N]3)cnn1 + [H], 88.6
C-H: [c]1nnccc1Cc1nccc2c1CCN2 + [H], 108.2